# Bond strengths (calculated, isolated molecules, 298.15 K, some bonds left out, from a machine-learned potential, ±0.02 eV)

## C=CCC(=NO)P(C)C

{"bond": "C-C", "radicals_formed": "[CH]=C (vinyl radical) + [CH2]C(=NO)P(C)C", "bond_dissociation_enthalpy_ev": 3.836}
{"bond": "C-C", "radicals_formed": "[CH2]C=C (allyl radical) + CP(C)[C]=NO", "bond_dissociation_enthalpy_ev": 3.294}
{"bond": "N-O", "radicals_formed": "C=CCC(=[N])P(C)C + [OH] (hydroxyl radical)", "bond_dissociation_enthalpy_ev": 2.569}
{"bond": "C-P", "radicals_formed": "C=CC[C]=NO + C[P]C", "bond_dissociation_enthalpy_ev": 3.423}
{"bond": "C-P", "radicals_formed": "C=CCC(=NO)[P]C + [CH3] (methyl radical)", "bond_dissociation_enthalpy_ev": 3.077}
{"bond": "C-H", "radicals_formed": "[CH]=CCC(=NO)P(C)C + [H] (hydrogen atom)", "bond_dissociation_enthalpy_ev": 4.839}
{"bond": "C-H", "radicals_formed": "C=[C]CC(=NO)P(C)C + [H] (hydrogen atom)", "bond_dissociation_enthalpy_ev": 4.733}
{"bond": "C-H", "radicals_formed": "C=C[CH]C(=NO)P(C)C + [H] (hydrogen atom)", "bond_dissociation_enthalpy_ev": 3.699}
{"bond": "O-H", "radicals_formed": "C=CCC(=N[O])P(C)C + [H] (hydrogen atom)", "bond_dissociation_enthalpy_ev": 3.594}
{"bond": "C-H", "radicals_formed": "[CH2]P(C)C(CC=C)=NO + [H] (hydrogen atom)", "bond_dissociation_enthalpy_ev": 4.267}

## CC(=O)c1ccc2c(F)c[nH]c2c1

{"bond": "C-C", "radicals_formed": "[CH3] (methyl radical) + O=[C]c1ccc2c(F)c[nH]c2c1", "bond_dissociation_enthalpy_ev": 3.675}
{"bond": "C-C", "radicals_formed": "C[C]=O (acetyl radical) + Fc1c[nH]c2c[c]ccc12", "bond_dissociation_enthalpy_ev": 4.301}
{"bond": "C-F", "radicals_formed": "CC(=O)c1ccc2[c]c[nH]c2c1 + [F] (fluorine atom)", "bond_dissociation_enthalpy_ev": 5.521}
{"bond": "C-H", "radicals_formed": "[CH2]C(=O)c1ccc2c(F)c[nH]c2c1 + [H] (hydrogen atom)", "bond_dissociation_enthalpy_ev": 4.195}
{"bond": "C-H", "radicals_formed": "CC(=O)c1[c]cc2c(F)c[nH]c2c1 + [H] (hydrogen atom)", "bond_dissociation_enthalpy_ev": 4.876}
{"bond": "C-H", "radicals_formed": "CC(=O)c1c[c]c2c(F)c[nH]c2c1 + [H] (hydrogen atom)", "bond_dissociation_enthalpy_ev": 4.951}
{"bond": "C-H", "radicals_formed": "CC(=O)c1ccc2c(F)[c][nH]c2c1 + [H] (hydrogen atom)", "bond_dissociation_enthalpy_ev": 5.250}
{"bond": "N-H", "radicals_formed": "CC(=O)c1ccc2c(c1)[N]C=C2F + [H] (hydrogen atom)", "bond_dissociation_enthalpy_ev": 3.866}
{"bond": "C-H", "radicals_formed": "CC(=O)c1[c]c2[nH]cc(F)c2cc1 + [H] (hydrogen atom)", "bond_dissociation_enthalpy_ev": 4.916}

## CN1CC(Cc2ccccc2)CC1=O

{"bond": "C-N", "radicals_formed": "[CH3] (methyl radical) + O=C1CC(Cc2ccccc2)C[N]1", "bond_dissociation_enthalpy_ev": 4.081}
{"bond": "C-C", "radicals_formed": "CN1C[CH]CC1=O + [CH2]c1ccccc1 (benzyl radical)", "bond_dissociation_enthalpy_ev": 3.303}
{"bond": "C-C", "radicals_formed": "[CH2]C1CC(=O)N(C)C1 + [c]1ccccc1 (phenyl radical)", "bond_dissociation_enthalpy_ev": 4.485}
{"bond": "C-H", "radicals_formed": "[CH2]N1CC(Cc2ccccc2)CC1=O + [H] (hydrogen atom)", "bond_dissociation_enthalpy_ev": 4.031}
{"bond": "C-H", "radicals_formed": "CN1[CH]C(Cc2ccccc2)CC1=O + [H] (hydrogen atom)", "bond_dissociation_enthalpy_ev": 4.010}
{"bond": "C-H", "radicals_formed": "CN1C[C](Cc2ccccc2)CC1=O + [H] (hydrogen atom)", "bond_dissociation_enthalpy_ev": 4.191}
{"bond": "C-H", "radicals_formed": "CN1CC([CH]c2ccccc2)CC1=O + [H] (hydrogen atom)", "bond_dissociation_enthalpy_ev": 3.849}
{"bond": "C-H", "radicals_formed": "CN1CC(Cc2[c]cccc2)CC1=O + [H] (hydrogen atom)", "bond_dissociation_enthalpy_ev": 4.877}
{"bond": "C-H", "radicals_formed": "CN1CC(Cc2c[c]ccc2)CC1=O + [H] (hydrogen atom)", "bond_dissociation_enthalpy_ev": 4.881}
{"bond": "C-H", "radicals_formed": "CN1CC(Cc2cc[c]cc2)CC1=O + [H] (hydrogen atom)", "bond_dissociation_enthalpy_ev": 4.899}
{"bond": "C-H", "radicals_formed": "CN1CC(Cc2ccccc2)[CH]C1=O + [H] (hydrogen atom)", "bond_dissociation_enthalpy_ev": 4.145}

## C=CC1C=CCC1

{"bond": "C-C", "radicals_formed": "[CH]=C (vinyl radical) + [CH]1C=CCC1", "bond_dissociation_enthalpy_ev": 3.680}
{"bond": "C-H", "radicals_formed": "[CH]=CC1C=CCC1 + [H] (hydrogen atom)", "bond_dissociation_enthalpy_ev": 4.822}
{"bond": "C-H", "radicals_formed": "C=[C]C1C=CCC1 + [H] (hydrogen atom)", "bond_dissociation_enthalpy_ev": 4.682}
{"bond": "C-H", "radicals_formed": "C=C[C]1C=CCC1 + [H] (hydrogen atom)", "bond_dissociation_enthalpy_ev": 3.167}
{"bond": "C-H", "radicals_formed": "C=CC1[C]=CCC1 + [H] (hydrogen atom)", "bond_dissociation_enthalpy_ev": 4.953}
{"bond": "C-H", "radicals_formed": "C=CC1C=[C]CC1 + [H] (hydrogen atom)", "bond_dissociation_enthalpy_ev": 4.924}
{"bond": "C-H", "radicals_formed": "C=CC1C=C[CH]C1 + [H] (hydrogen atom)", "bond_dissociation_enthalpy_ev": 3.674}
{"bond": "C-H", "radicals_formed": "C=CC1[CH]CC=C1 + [H] (hydrogen atom)", "bond_dissociation_enthalpy_ev": 4.216}

## CN(C1CCCSCC1)C1(OCB(O)O)CSCN1

{"bond": "C-N", "radicals_formed": "[CH3] (methyl radical) + OB(O)COC1([N]C2CCCSCC2)CSCN1", "bond_dissociation_enthalpy_ev": 3.422}
{"bond": "C-N", "radicals_formed": "C[N]C1(OCB(O)O)CSCN1 + [CH]1CCCSCC1", "bond_dissociation_enthalpy_ev": 3.148}
{"bond": "C-N", "radicals_formed": "C[N]C1CCCSCC1 + OB(O)CO[C]1CSCN1", "bond_dissociation_enthalpy_ev": 3.277}
{"bond": "C-O", "radicals_formed": "CN([C]1CSCN1)C1CCCSCC1 + [O]CB(O)O", "bond_dissociation_enthalpy_ev": 3.572}
{"bond": "C-O", "radicals_formed": "CN(C1CCCSCC1)C1([O])CSCN1 + [CH2]B(O)O", "bond_dissociation_enthalpy_ev": 3.334}
{"bond": "B-O", "radicals_formed": "CN(C1CCCSCC1)C1(OC[B]O)CSCN1 + [OH] (hydroxyl radical)", "bond_dissociation_enthalpy_ev": 6.607}
{"bond": "C-H", "radicals_formed": "[CH2]N(C1CCCSCC1)C1(OCB(O)O)CSCN1 + [H] (hydrogen atom)", "bond_dissociation_enthalpy_ev": 3.965}
{"bond": "C-H", "radicals_formed": "CN([C]1CCCSCC1)C1(OCB(O)O)CSCN1 + [H] (hydrogen atom)", "bond_dissociation_enthalpy_ev": 4.075}
{"bond": "C-H", "radicals_formed": "CN(C1[CH]CCSCC1)C1(OCB(O)O)CSCN1 + [H] (hydrogen atom)", "bond_dissociation_enthalpy_ev": 4.236}
{"bond": "C-H", "radicals_formed": "CN(C1C[CH]CSCC1)C1(OCB(O)O)CSCN1 + [H] (hydrogen atom)", "bond_dissociation_enthalpy_ev": 4.193}
{"bond": "C-H", "radicals_formed": "CN(C1CC[CH]SCC1)C1(OCB(O)O)CSCN1 + [H] (hydrogen atom)", "bond_dissociation_enthalpy_ev": 3.898}
{"bond": "C-H", "radicals_formed": "CN(C1C[CH]SCCC1)C1(OCB(O)O)CSCN1 + [H] (hydrogen atom)", "bond_dissociation_enthalpy_ev": 3.878}
{"bond": "C-H", "radicals_formed": "CN(C1[CH]CSCCC1)C1(OCB(O)O)CSCN1 + [H] (hydrogen atom)", "bond_dissociation_enthalpy_ev": 4.116}
{"bond": "C-H", "radicals_formed": "CN(C1CCCSCC1)C1(O[CH]B(O)O)CSCN1 + [H] (hydrogen atom)", "bond_dissociation_enthalpy_ev": 3.983}
{"bond": "O-H", "radicals_formed": "CN(C1CCCSCC1)C1(OCB([O])O)CSCN1 + [H] (hydrogen atom)", "bond_dissociation_enthalpy_ev": 5.131}
{"bond": "C-H", "radicals_formed": "CN(C1CCCSCC1)C1(OCB(O)O)[CH]SCN1 + [H] (hydrogen atom)", "bond_dissociation_enthalpy_ev": 4.069}
{"bond": "C-H", "radicals_formed": "CN(C1CCCSCC1)C1(OCB(O)O)CS[CH]N1 + [H] (hydrogen atom)", "bond_dissociation_enthalpy_ev": 3.951}
{"bond": "N-H", "radicals_formed": "CN(C1CCCSCC1)C1(OCB(O)O)CSC[N]1 + [H] (hydrogen atom)", "bond_dissociation_enthalpy_ev": 4.232}

## COC(O)CC(F)C(C)c1cc(C)c(C)c(C#CN(C)C)n1

{"bond": "C-O", "radicals_formed": "[CH3] (methyl radical) + Cc1cc(C(C)C(F)CC([O])O)nc(C#CN(C)C)c1C", "bond_dissociation_enthalpy_ev": 3.682}
{"bond": "C-O", "radicals_formed": "C[O] (methoxy radical) + Cc1cc(C(C)C(F)C[CH]O)nc(C#CN(C)C)c1C", "bond_dissociation_enthalpy_ev": 3.860}
{"bond": "C-O", "radicals_formed": "CO[CH]CC(F)C(C)c1cc(C)c(C)c(C#CN(C)C)n1 + [OH] (hydroxyl radical)", "bond_dissociation_enthalpy_ev": 4.411}
{"bond": "C-C", "radicals_formed": "CO[CH]O + [CH2]C(F)C(C)c1cc(C)c(C)c(C#CN(C)C)n1", "bond_dissociation_enthalpy_ev": 4.024}
{"bond": "C-C", "radicals_formed": "[CH2]C(O)OC + Cc1cc(C(C)[CH]F)nc(C#CN(C)C)c1C", "bond_dissociation_enthalpy_ev": 4.179}
{"bond": "C-F", "radicals_formed": "COC(O)C[CH]C(C)c1cc(C)c(C)c(C#CN(C)C)n1 + [F] (fluorine atom)", "bond_dissociation_enthalpy_ev": 4.817}
{"bond": "C-C", "radicals_formed": "COC(O)C[CH]F + C[CH]c1cc(C)c(C)c(C#CN(C)C)n1", "bond_dissociation_enthalpy_ev": 3.584}
{"bond": "C-C", "radicals_formed": "COC(O)CC(F)[CH]c1cc(C)c(C)c(C#CN(C)C)n1 + [CH3] (methyl radical)", "bond_dissociation_enthalpy_ev": 3.367}
{"bond": "C-C", "radicals_formed": "C[CH]C(F)CC(O)OC + Cc1c[c]nc(C#CN(C)C)c1C", "bond_dissociation_enthalpy_ev": 4.390}
{"bond": "C-C", "radicals_formed": "COC(O)CC(F)C(C)c1c[c]c(C)c(C#CN(C)C)n1 + [CH3] (methyl radical)", "bond_dissociation_enthalpy_ev": 4.475}
{"bond": "C-C", "radicals_formed": "COC(O)CC(F)C(C)c1cc(C)[c]c(C#CN(C)C)n1 + [CH3] (methyl radical)", "bond_dissociation_enthalpy_ev": 4.586}
{"bond": "C-C", "radicals_formed": "COC(O)CC(F)C(C)c1cc(C)c(C)[c]n1 + [C]#CN(C)C", "bond_dissociation_enthalpy_ev": 5.058}
{"bond": "C-N", "radicals_formed": "[C]#Cc1nc(C(C)C(F)CC(O)OC)cc(C)c1C + C[N]C", "bond_dissociation_enthalpy_ev": 4.975}
{"bond": "C-N", "radicals_formed": "C[N]C#Cc1nc(C(C)C(F)CC(O)OC)cc(C)c1C + [CH3] (methyl radical)", "bond_dissociation_enthalpy_ev": 2.827}
{"bond": "C-H", "radicals_formed": "[CH2]OC(O)CC(F)C(C)c1cc(C)c(C)c(C#CN(C)C)n1 + [H] (hydrogen atom)", "bond_dissociation_enthalpy_ev": 4.206}
{"bond": "C-H", "radicals_formed": "CO[C](O)CC(F)C(C)c1cc(C)c(C)c(C#CN(C)C)n1 + [H] (hydrogen atom)", "bond_dissociation_enthalpy_ev": 4.142}
{"bond": "O-H", "radicals_formed": "COC([O])CC(F)C(C)c1cc(C)c(C)c(C#CN(C)C)n1 + [H] (hydrogen atom)", "bond_dissociation_enthalpy_ev": 4.686}
{"bond": "C-H", "radicals_formed": "COC(O)[CH]C(F)C(C)c1cc(C)c(C)c(C#CN(C)C)n1 + [H] (hydrogen atom)", "bond_dissociation_enthalpy_ev": 4.262}
{"bond": "C-H", "radicals_formed": "COC(O)C[C](F)C(C)c1cc(C)c(C)c(C#CN(C)C)n1 + [H] (hydrogen atom)", "bond_dissociation_enthalpy_ev": 4.137}
{"bond": "C-H", "radicals_formed": "COC(O)CC(F)[C](C)c1cc(C)c(C)c(C#CN(C)C)n1 + [H] (hydrogen atom)", "bond_dissociation_enthalpy_ev": 3.791}
{"bond": "C-H", "radicals_formed": "[CH2]C(c1cc(C)c(C)c(C#CN(C)C)n1)C(F)CC(O)OC + [H] (hydrogen atom)", "bond_dissociation_enthalpy_ev": 4.434}
{"bond": "C-H", "radicals_formed": "COC(O)CC(F)C(C)c1[c]c(C)c(C)c(C#CN(C)C)n1 + [H] (hydrogen atom)", "bond_dissociation_enthalpy_ev": 4.921}
{"bond": "C-H", "radicals_formed": "[CH2]c1cc(C(C)C(F)CC(O)OC)nc(C#CN(C)C)c1C + [H] (hydrogen atom)", "bond_dissociation_enthalpy_ev": 3.972}
{"bond": "C-H", "radicals_formed": "[CH2]c1c(C)cc(C(C)C(F)CC(O)OC)nc1C#CN(C)C + [H] (hydrogen atom)", "bond_dissociation_enthalpy_ev": 3.839}
{"bond": "C-H", "radicals_formed": "[CH2]N(C)C#Cc1nc(C(C)C(F)CC(O)OC)cc(C)c1C + [H] (hydrogen atom)", "bond_dissociation_enthalpy_ev": 4.080}

## NC(=O)C(=C=O)CF

{"bond": "C-N", "radicals_formed": "[NH2] (amino radical) + O=[C]C(=C=O)CF", "bond_dissociation_enthalpy_ev": 4.196}
{"bond": "C-C", "radicals_formed": "N[C]=O + O=C=[C]CF", "bond_dissociation_enthalpy_ev": 4.008}
{"bond": "C-C", "radicals_formed": "NC(=O)[C]=C=O + [CH2]F", "bond_dissociation_enthalpy_ev": 4.206}
{"bond": "C-F", "radicals_formed": "[CH2]C(=C=O)C(N)=O + [F] (fluorine atom)", "bond_dissociation_enthalpy_ev": 4.507}
{"bond": "N-H", "radicals_formed": "[NH]C(=O)C(=C=O)CF + [H] (hydrogen atom)", "bond_dissociation_enthalpy_ev": 4.832}
{"bond": "C-H", "radicals_formed": "NC(=O)C(=C=O)[CH]F + [H] (hydrogen atom)", "bond_dissociation_enthalpy_ev": 4.125}